**Conformers, calculated (isolated molecules, atoms numbered as in the SMILES, hydrogens last, from a machine-learned potential, ±0.1 kcal/mol)**

C[C@H]1Cc2c(cnnc2C#N)[C@@](F)(C(F)F)[C@@H]1NO:

conformer: shape | ΔE (kcal/mol)
1: C5-C12-C14-F15 56°; C12-C17-N18-O19 -88°; C17-N18-O19-H30 105° | 0.00
2: C5-C12-C14-F15 63°; C12-C17-N18-O19 64°; C17-N18-O19-H30 127° | 0.21
3: C5-C12-C14-F15 -64°; C12-C17-N18-O19 161°; C17-N18-O19-H30 -127° | 1.29
4: C5-C12-C14-F15 -58°; C12-C17-N18-O19 66°; C17-N18-O19-H30 -121° | 1.83

N[C@H]1NCC[C@H](Oc2nccnc2/C=C\c2ccccc2)S1:

1: H23-N1-C2-N3 -66°; C5-C6-O7-C8 155°; C6-O7-C8-N9 -13°; N12-C13-C14-C15 -142°; C14-C15-C16-C17 -148° | 0.00
2: H23-N1-C2-N3 67°; C5-C6-O7-C8 162°; C6-O7-C8-N9 0°; N12-C13-C14-C15 -137°; C14-C15-C16-C17 -151° | 0.09
3: H23-N1-C2-N3 -63°; C5-C6-O7-C8 165°; C6-O7-C8-N9 6°; N12-C13-C14-C15 -138°; C14-C15-C16-C17 -151° | 3.31
4: H23-N1-C2-N3 -61°; C5-C6-O7-C8 -98°; C6-O7-C8-N9 27°; N12-C13-C14-C15 -146°; C14-C15-C16-C17 -144°; N1 on C2 equatorial; O7 on C6 axial | 3.86

C[C@]1(F)SCCC[C@H]1C(=O)CN(O)/C(=C/C=N/O)c1nnsn1:

1: C7-C8-C9-O10 -134°; C8-C9-C11-N12 175°; C9-C11-N12-O13 64°; C11-N12-O13-H36 -88°; C11-N12-C14-C15 6°; C1 on C2 equatorial; F3 on C2 axial; C9 on C8 equatorial; hydrogen bond O13-H···O10 2.14 Å | 0.00
2: C7-C8-C9-O10 -126°; C8-C9-C11-N12 -180°; C9-C11-N12-O13 -63°; C11-N12-O13-H36 91°; C11-N12-C14-C15 -5°; C1 on C2 equatorial; F3 on C2 axial; C9 on C8 equatorial; hydrogen bond O13-H···O10 2.18 Å | 0.09
3: C7-C8-C9-O10 -107°; C8-C9-C11-N12 -48°; C9-C11-N12-O13 150°; C11-N12-O13-H36 -108°; C11-N12-C14-C15 10°; C1 on C2 equatorial; F3 on C2 axial; C9 on C8 equatorial | 1.06
4: C7-C8-C9-O10 -114°; C8-C9-C11-N12 -163°; C9-C11-N12-O13 -65°; C11-N12-O13-H36 64°; C11-N12-C14-C15 -141°; C1 on C2 equatorial; F3 on C2 axial; C9 on C8 equatorial; hydrogen bond O13-H···O10 1.99 Å | 1.61
5: C7-C8-C9-O10 49°; C8-C9-C11-N12 161°; C9-C11-N12-O13 -66°; C11-N12-O13-H36 -122°; C11-N12-C14-C15 -135°; C1 on C2 equatorial; F3 on C2 axial; C9 on C8 equatorial | 4.95

C[C@]1(F)SCCC[C@H]1C(=O)CN(O)/C(=C\C=N\O)c1nnsn1:

1: C7-C8-C9-O10 44°; C8-C9-C11-N12 -172°; C9-C11-N12-O13 -68°; C11-N12-O13-H36 82°; C11-N12-C14-C15 117°; C1 on C2 equatorial; F3 on C2 axial; C9 on C8 equatorial; hydrogen bond O13-H···O10 2.07 Å | 0.00
2: C7-C8-C9-O10 -148°; C8-C9-C11-N12 53°; C9-C11-N12-O13 60°; C11-N12-O13-H36 -109°; C11-N12-C14-C15 -115°; C1 on C2 equatorial; F3 on C2 axial; C9 on C8 equatorial | 1.18
3: C7-C8-C9-O10 49°; C8-C9-C11-N12 179°; C9-C11-N12-O13 61°; C11-N12-O13-H36 -69°; C11-N12-C14-C15 -177°; C1 on C2 equatorial; F3 on C2 axial; C9 on C8 equatorial; hydrogen bond O13-H···O10 2.03 Å | 1.99

C[C@]1(F)SCCC[C@@H]1C(=O)CN(O)/C(=C/C=N/O)c1nnsn1:

1: C7-C8-C9-O10 117°; C8-C9-C11-N12 -159°; C9-C11-N12-O13 -74°; C11-N12-O13-H36 79°; C11-N12-C14-C15 128°; C1 on C2 equatorial; F3 on C2 axial; C9 on C8 axial; hydrogen bond O13-H···O10 2.08 Å | 0.00
2: C7-C8-C9-O10 -133°; C8-C9-C11-N12 170°; C9-C11-N12-O13 67°; C11-N12-O13-H36 -87°; C11-N12-C14-C15 5°; C1 on C2 equatorial; F3 on C2 axial; C9 on C8 axial; hydrogen bond O13-H···O10 2.11 Å | 2.71
3: C7-C8-C9-O10 -42°; C8-C9-C11-N12 -176°; C9-C11-N12-O13 -66°; C11-N12-O13-H36 86°; C11-N12-C14-C15 130°; C1 on C2 axial; F3 on C2 equatorial; C9 on C8 equatorial; hydrogen bond O13-H···O10 2.14 Å | 3.56
4: C7-C8-C9-O10 -33°; C8-C9-C11-N12 168°; C9-C11-N12-O13 -67°; C11-N12-O13-H36 -117°; C11-N12-C14-C15 -134°; C1 on C2 axial; F3 on C2 equatorial; C9 on C8 equatorial | 4.32
5: C7-C8-C9-O10 -22°; C8-C9-C11-N12 -134°; C9-C11-N12-O13 -84°; C11-N12-O13-H36 -120°; C11-N12-C14-C15 -136°; C1 on C2 axial; F3 on C2 equatorial; C9 on C8 equatorial | 5.37

O=C(COc1ccccc1)SCCCO:

1: O1-C2-C3-O4 159°; C2-C3-O4-C5 -75°; C3-O4-C5-C6 2°; O1-C2-S11-C12 0°; C2-S11-C12-C13 -96°; hydrogen bond O15-H···O1 1.98 Å | 0.00
2: O1-C2-C3-O4 -169°; C2-C3-O4-C5 79°; C3-O4-C5-C6 -5°; O1-C2-S11-C12 3°; C2-S11-C12-C13 76° | 2.84
3: O1-C2-C3-O4 148°; C2-C3-O4-C5 -61°; C3-O4-C5-C6 165°; O1-C2-S11-C12 -9°; C2-S11-C12-C13 -76° | 3.49
4: O1-C2-C3-O4 -177°; C2-C3-O4-C5 -175°; C3-O4-C5-C6 177°; O1-C2-S11-C12 0°; C2-S11-C12-C13 80° | 4.13
5: O1-C2-C3-O4 159°; C2-C3-O4-C5 -76°; C3-O4-C5-C6 3°; O1-C2-S11-C12 1°; C2-S11-C12-C13 82° | 4.43